Molecules relaxed and distorted, computed positions (Å). Atoms in the order of the SMILES, hydrogens last

## C=C[C@H](CCl)O/C=C/c1ccncc1

Relaxed:
atom x y z
C1 -0.350 -0.632 -3.006
C2 -0.071 -1.714 -2.284
C3 -0.753 -2.071 -0.994
C4 -1.620 -3.297 -1.205
Cl5 -2.223 -3.946 0.338
O6 -1.619 -1.050 -0.528
C7 -1.076 -0.037 0.185
C8 0.223 0.227 0.376
C9 0.699 1.346 1.188
C10 -0.078 1.999 2.148
C11 0.461 3.066 2.851
N12 1.708 3.522 2.688
C13 2.453 2.885 1.782
C14 2.004 1.814 1.022
H15 0.164 -0.438 -3.936
H16 -1.089 0.084 -2.675
H17 0.678 -2.421 -2.622
H18 -0.010 -2.293 -0.221
H19 -2.480 -3.038 -1.816
H20 -1.050 -4.085 -1.688
H21 -1.858 0.586 0.598
H22 0.980 -0.364 -0.122
H23 -1.085 1.673 2.370
H24 -0.135 3.577 3.596
H25 3.463 3.254 1.655
H26 2.664 1.349 0.302

1.334 eV higher:
atom x y z
C1 -0.409 -0.689 -3.005
C2 -0.066 -1.703 -2.257
C3 -0.767 -2.125 -0.923
C4 -1.613 -3.310 -1.283
Cl5 -2.211 -3.953 0.361
O6 -1.652 -1.063 -0.526
C7 -1.091 -0.009 0.218
C8 0.245 0.209 0.375
C9 0.756 1.344 1.207
C10 -0.096 1.991 2.161
C11 0.418 2.950 2.862
N12 1.688 3.519 2.752
C13 2.475 2.883 1.777
C14 2.048 1.820 0.954
H15 0.141 -0.461 -3.942
H16 -1.072 0.119 -2.707
H17 0.688 -2.373 -2.639
H18 -0.039 -2.297 -0.176
H19 -2.518 -3.042 -1.824
H20 -1.086 -4.062 -1.729
H21 -1.864 0.607 0.614
H22 0.974 -0.316 -0.148
H23 -1.130 1.657 2.291
H24 -0.151 3.524 3.689
H25 3.458 3.270 1.726
H26 2.644 1.348 0.317

## N#C[C@@H]1CC[C@@H](Oc2ccccc2)CC1

2.260 eV higher:
atom x y z
N1 0.042 -4.663 -3.040
C2 -0.283 -3.711 -2.609
C3 -0.670 -2.409 -2.030
C4 0.165 -1.291 -2.701
C5 -0.177 0.046 -2.119
C6 0.032 -0.007 -0.567
O7 -0.341 1.363 -0.157
C8 0.030 1.740 1.128
C9 -0.363 2.996 1.474
C10 0.170 3.520 2.747
C11 0.880 2.702 3.554
C12 1.265 1.534 3.122
C13 0.867 0.972 2.022
C14 -0.814 -1.043 -0.022
C15 -0.436 -2.391 -0.600
H16 -1.753 -2.174 -2.251
H17 1.273 -1.500 -2.524
H18 0.011 -1.296 -3.799
H19 0.423 0.879 -2.497
H20 -1.200 0.309 -2.355
H21 1.053 -0.095 -0.441
H22 -1.022 3.562 0.824
H23 -0.281 4.529 2.931
H24 1.125 3.186 4.487
H25 1.952 0.932 3.827
H26 1.323 -0.068 1.631
H27 -1.902 -0.879 -0.290
H28 -0.730 -1.157 1.108
H29 -1.050 -3.210 -0.134
H30 0.515 -2.641 -0.347

Relaxed:
atom x y z
N1 0.031 -4.726 -3.092
C2 -0.287 -3.701 -2.659
C3 -0.655 -2.400 -2.096
C4 0.180 -1.282 -2.734
C5 -0.174 0.069 -2.125
C6 0.012 0.047 -0.619
O7 -0.356 1.338 -0.148
C8 0.077 1.736 1.083
C9 -0.345 3.008 1.476
C10 0.052 3.524 2.698
C11 0.872 2.783 3.547
C12 1.287 1.521 3.152
C13 0.895 0.987 1.924
C14 -0.845 -1.042 0.008
C15 -0.489 -2.406 -0.573
H16 -1.709 -2.229 -2.333
H17 1.238 -1.502 -2.569
H18 0.021 -1.269 -3.811
H19 0.445 0.855 -2.555
H20 -1.215 0.320 -2.339
H21 1.071 -0.133 -0.401
H22 -0.977 3.572 0.806
H23 -0.280 4.510 2.991
H24 1.180 3.186 4.501
H25 1.922 0.931 3.799
H26 1.233 0.000 1.648
H27 -1.892 -0.805 -0.201
H28 -0.727 -1.050 1.091
H29 -1.112 -3.184 -0.133
H30 0.549 -2.656 -0.335

## C=C[C@H](S/C=C\C(F)(F)F)C(C)=O

5.535 eV higher:
atom x y z
C1 -2.007 2.460 -1.336
C2 -1.064 1.323 -1.150
C3 -1.384 0.388 -0.417
S4 -0.095 0.134 0.930
C5 1.422 0.076 0.329
C6 2.560 -0.001 0.944
C7 2.894 0.208 2.470
F8 3.466 -0.849 2.964
F9 1.775 -0.001 3.123
F10 3.521 1.464 2.721
C11 -0.963 -1.054 -1.290
C12 -1.760 -2.262 -0.781
O13 -0.143 -1.073 -2.081
H14 -1.746 3.332 -1.843
H15 -2.860 2.354 -0.630
H16 -0.202 1.444 -1.721
H17 -2.179 0.205 0.057
H18 1.444 0.070 -0.749
H19 3.463 0.138 0.221
H20 -1.824 -2.339 0.250
H21 -1.448 -3.081 -1.268
H22 -2.944 -2.182 -0.987

Relaxed:
atom x y z
C1 -1.950 2.400 -1.268
C2 -1.044 1.428 -1.195
C3 -1.248 0.188 -0.391
S4 -0.186 0.114 1.104
C5 1.386 0.037 0.351
C6 2.581 0.062 0.949
C7 2.842 0.175 2.409
F8 3.606 -0.839 2.841
F9 1.724 0.170 3.141
F10 3.504 1.303 2.703
C11 -1.010 -1.093 -1.179
C12 -1.798 -2.299 -0.753
O13 -0.205 -1.119 -2.085
H14 -1.772 3.285 -1.859
H15 -2.891 2.337 -0.737
H16 -0.112 1.501 -1.742
H17 -2.251 0.174 0.039
H18 1.363 -0.065 -0.726
H19 3.474 -0.006 0.346
H20 -1.760 -2.413 0.329
H21 -1.412 -3.186 -1.242
H22 -2.843 -2.154 -1.034

## C=CC[C@H](C=C)N/C=C\c1ccc(F)cc1

Relaxed:
atom x y z
C1 -1.125 1.294 2.581
C2 -0.199 0.377 2.856
C3 1.261 0.549 2.579
C4 1.768 -0.440 1.519
C5 3.256 -0.296 1.364
C6 3.876 0.217 0.303
N7 1.053 -0.191 0.278
C8 1.106 -1.175 -0.697
C9 0.209 -1.398 -1.676
C10 -1.036 -0.663 -1.913
C11 -2.131 -1.333 -2.474
C12 -3.336 -0.688 -2.712
C13 -3.441 0.654 -2.389
F14 -4.607 1.288 -2.614
C15 -2.383 1.363 -1.856
C16 -1.183 0.700 -1.623
H17 -2.173 1.117 2.778
H18 -0.854 2.253 2.156
H19 -0.504 -0.575 3.278
H20 1.464 1.562 2.228
H21 1.839 0.391 3.491
H22 1.563 -1.456 1.887
H23 3.836 -0.629 2.216
H24 3.321 0.554 -0.561
H25 4.953 0.309 0.283
H26 0.119 0.159 0.443
H27 1.987 -1.802 -0.644
H28 0.411 -2.233 -2.333
H29 -2.034 -2.382 -2.720
H30 -4.183 -1.205 -3.137
H31 -2.497 2.415 -1.641
H32 -0.339 1.263 -1.250

2.062 eV higher:
atom x y z
C1 -1.144 1.281 2.577
C2 -0.193 0.403 2.855
C3 1.236 0.565 2.539
C4 1.745 -0.431 1.490
C5 3.231 -0.340 1.346
C6 3.919 0.261 0.342
N7 1.049 -0.227 0.211
C8 1.159 -1.197 -0.753
C9 0.268 -1.348 -1.675
C10 -1.052 -0.662 -1.873
C11 -2.055 -1.329 -2.461
C12 -3.322 -0.727 -2.720
C13 -3.425 0.748 -2.354
F14 -4.588 1.316 -2.598
C15 -2.409 1.382 -1.925
C16 -1.189 0.700 -1.668
H17 -2.191 1.124 2.690
H18 -0.865 2.206 2.085
H19 -0.505 -0.530 3.186
H20 1.448 1.544 2.212
H21 1.827 0.422 3.490
H22 1.530 -1.479 1.950
H23 3.845 -0.692 2.206
H24 3.417 0.558 -0.600
H25 4.919 0.303 0.205
H26 0.081 0.282 0.466
H27 2.035 -1.702 -0.680
H28 0.349 -2.274 -2.298
H29 -1.999 -2.359 -2.689
H30 -4.209 -1.170 -3.156
H31 -2.481 2.375 -1.673
H32 -0.310 1.226 -1.316

## C=C(/C=C/C(C)C)c1cccs1

Relaxed:
atom x y z
C1 1.301 -2.518 -1.615
C2 0.939 -1.354 -1.044
C3 -0.373 -1.237 -0.401
C4 -0.777 -0.248 0.406
C5 -2.119 -0.194 1.070
C6 -2.887 1.046 0.615
C7 -1.960 -0.193 2.589
C8 1.854 -0.202 -1.045
C9 1.587 1.119 -1.301
C10 2.745 1.939 -1.264
C11 3.876 1.230 -0.969
S12 3.535 -0.429 -0.740
H13 0.636 -3.370 -1.594
H14 2.256 -2.631 -2.107
H15 -1.051 -2.064 -0.588
H16 -0.104 0.576 0.622
H17 -2.683 -1.083 0.777
H18 -3.859 1.100 1.107
H19 -2.333 1.951 0.869
H20 -3.046 1.039 -0.463
H21 -1.431 -1.081 2.930
H22 -2.933 -0.159 3.078
H23 -1.392 0.683 2.911
H24 0.596 1.479 -1.529
H25 2.740 3.003 -1.445
H26 4.883 1.598 -0.867

0.711 eV higher:
atom x y z
C1 1.301 -2.518 -1.615
C2 0.939 -1.354 -1.044
C3 -0.373 -1.237 -0.401
C4 -0.777 -0.248 0.406
C5 -2.119 -0.194 1.070
C6 -2.887 1.046 0.615
C7 -1.960 -0.193 2.589
C8 1.854 -0.202 -1.045
C9 1.468 1.162 -1.329
C10 2.745 1.939 -1.264
C11 3.876 1.230 -0.969
S12 3.535 -0.429 -0.740
H13 0.636 -3.370 -1.594
H14 2.256 -2.631 -2.107
H15 -1.051 -2.064 -0.588
H16 -0.104 0.576 0.622
H17 -2.683 -1.083 0.777
H18 -3.859 1.100 1.107
H19 -2.333 1.951 0.869
H20 -3.046 1.039 -0.463
H21 -1.431 -1.081 2.930
H22 -2.933 -0.159 3.078
H23 -1.392 0.683 2.911
H24 0.596 1.479 -1.529
H25 2.740 3.003 -1.445
H26 4.883 1.598 -0.867